# Bond dissociation enthalpies, computed (gas phase, 298.15 K, ±0.5 kcal/mol)

## CN(C)c1ccc(Br)[nH]1

bond,radicals formed,bond dissociation enthalpy (kcal/mol)
C-H,CN(C)c1c[c]c(Br)[nH]1 + [H],120.1
C-H,CN(C)c1[c]cc(Br)[nH]1 + [H],119.4
C-N,C[N]C + Brc1cc[c][nH]1,101.3
C-H,[CH2]N(C)c1ccc(Br)[nH]1 + [H],91.4
C-Br,CN(C)c1cc[c][nH]1 + [Br],86.6
N-H,CN(C)C1=CC=C(Br)[N]1 + [H],72.5
C-N,[CH3] + C[N]c1ccc(Br)[nH]1,60.0

## CN(C)c1ccc(C=O)[nH]1

bond,radicals formed,bond dissociation enthalpy (kcal/mol)
C-H,CN(C)c1c[c]c(C=O)[nH]1 + [H],119.4
C-H,CN(C)c1[c]cc(C=O)[nH]1 + [H],119.4
C-C,CN(C)c1cc[c][nH]1 + [CH]=O,112.5
C-N,C[N]C + O=Cc1cc[c][nH]1,102.9
C-H,CN(C)c1ccc([C]=O)[nH]1 + [H],92.2
C-H,[CH2]N(C)c1ccc(C=O)[nH]1 + [H],90.9
N-H,CN(C)C1=CC=C(C=O)[N]1 + [H],80.2
C-N,[CH3] + C[N]c1ccc(C=O)[nH]1,62.9

## CN(C)c1ccc(N)[nH]1

bond,radicals formed,bond dissociation enthalpy (kcal/mol)
C-H,CN(C)c1[c]cc(N)[nH]1 + [H],118.9
C-H,CN(C)c1c[c]c(N)[nH]1 + [H],118.9
C-N,CN(C)c1cc[c][nH]1 + [NH2],107.6
C-N,C[N]C + Nc1cc[c][nH]1,100.3
C-H,[CH2]N(C)c1ccc(N)[nH]1 + [H],91.1
N-H,CN(C)c1ccc([NH])[nH]1 + [H],74.2
N-H,CN(C)C1=CC=C(N)[N]1 + [H],66.1
C-N,[CH3] + C[N]c1ccc(N)[nH]1,56.9

## CN(C)c1ccc(O)[nH]1

bond,radicals formed,bond dissociation enthalpy (kcal/mol)
C-H,CN(C)c1[c]cc(O)[nH]1 + [H],119.3
C-H,CN(C)c1c[c]c(O)[nH]1 + [H],118.7
C-O,CN(C)c1cc[c][nH]1 + [OH],114.4
C-N,C[N]C + Oc1cc[c][nH]1,100.9
C-H,[CH2]N(C)c1ccc(O)[nH]1 + [H],91.4
N-H,CN(C)C1=CC=C(O)[N]1 + [H],65.2
O-H,CN(C)c1ccc([O])[nH]1 + [H],61.4
C-N,[CH3] + C[N]c1ccc(O)[nH]1,57.1

## CN(C)c1ccc(S(C)(=O)=O)[nH]1

bond,radicals formed,bond dissociation enthalpy (kcal/mol)
C-H,CN(C)c1c[c]c(S(C)(=O)=O)[nH]1 + [H],120.3
C-H,CN(C)c1[c]cc(S(C)(=O)=O)[nH]1 + [H],119.7
C-H,[CH2]S(=O)(=O)c1ccc(N(C)C)[nH]1 + [H],102.6
C-N,C[N]C + CS(=O)(=O)c1cc[c][nH]1,102.5
C-S,CN(C)c1cc[c][nH]1 + C[S](=O)=O,91.8
C-H,[CH2]N(C)c1ccc(S(C)(=O)=O)[nH]1 + [H],91.6
N-H,CN(C)C1=CC=C(S(C)(=O)=O)[N]1 + [H],78.5
C-S,CN(C)c1ccc([S](=O)=O)[nH]1 + [CH3],71.0
C-N,[CH3] + C[N]c1ccc(S(C)(=O)=O)[nH]1,63.7

## COC(=O)c1ccc(C(C)C)[nH]1

bond,radicals formed,bond dissociation enthalpy (kcal/mol)
C-H,COC(=O)c1[c]cc(C(C)C)[nH]1 + [H],119.9
C-H,COC(=O)c1c[c]c(C(C)C)[nH]1 + [H],119.2
C-C,CO[C]=O + CC(C)c1cc[c][nH]1,119.0
C-C,COC(=O)c1cc[c][nH]1 + C[CH]C,109.2
C-H,[CH2]C(C)c1ccc(C(=O)OC)[nH]1 + [H],101.7
C-O,C[O] + CC(C)c1ccc([C]=O)[nH]1,100.4
C-H,[CH2]OC(=O)c1ccc(C(C)C)[nH]1 + [H],98.9
N-H,COC(=O)C1=CC=C(C(C)C)[N]1 + [H],97.3
C-O,[CH3] + CC(C)c1ccc(C([O])=O)[nH]1,88.8
C-H,COC(=O)c1ccc([C](C)C)[nH]1 + [H],83.5
C-C,C[CH]c1ccc(C(=O)OC)[nH]1 + [CH3],74.2

## COC(=O)c1ccc(C(F)(F)F)[nH]1

bond,radicals formed,bond dissociation enthalpy (kcal/mol)
C-H,COC(=O)c1[c]cc(C(F)(F)F)[nH]1 + [H],120.6
C-H,COC(=O)c1c[c]c(C(F)(F)F)[nH]1 + [H],120.4
C-F,COC(=O)c1ccc([C](F)F)[nH]1 + [F],118.3
C-C,CO[C]=O + FC(F)(F)c1cc[c][nH]1,117.1
C-C,COC(=O)c1cc[c][nH]1 + F[C](F)F,115.7
N-H,COC(=O)C1=CC=C(C(F)(F)F)[N]1 + [H],101.8
C-O,C[O] + O=[C]c1ccc(C(F)(F)F)[nH]1,101.6
C-H,[CH2]OC(=O)c1ccc(C(F)(F)F)[nH]1 + [H],99.3
C-O,[CH3] + [O]C(=O)c1ccc(C(F)(F)F)[nH]1,90.2

## COC(=O)c1ccc(C)[nH]1

bond,radicals formed,bond dissociation enthalpy (kcal/mol)
C-H,COC(=O)c1[c]cc(C)[nH]1 + [H],120.0
C-H,COC(=O)c1c[c]c(C)[nH]1 + [H],119.5
C-C,CO[C]=O + Cc1cc[c][nH]1,119.0
C-C,COC(=O)c1cc[c][nH]1 + [CH3],111.6
C-O,C[O] + Cc1ccc([C]=O)[nH]1,100.3
C-H,[CH2]OC(=O)c1ccc(C)[nH]1 + [H],98.9
N-H,COC(=O)C1=CC=C(C)[N]1 + [H],97.1
C-O,[CH3] + Cc1ccc(C([O])=O)[nH]1,88.8
C-H,[CH2]c1ccc(C(=O)OC)[nH]1 + [H],87.2